Reaction thermochemistry (computed, gas phase, 298.15 K, ±0.03 eV)

| reaction | type | ΔH (eV) | Gibbs energy of reaction (eV) |
| --- | --- | --- | --- |
| NCc1c[nH]cc1Br + ClCl (chlorine) = NCc1c(Br)c[nH]c1Cl + Cl (hydrogen chloride) | chlorination of the aromatic ring | -1.180 | -1.170 |
| NCc1c[nH]cc1Br + C (methane) = CN (methylamine) + Cc1c[nH]cc1Br | exchange of groups with methane | 0.192 | 0.097 |
| NCc1c[nH]cc1Br + ClCl (chlorine) = NCc1c[nH]c(Cl)c1Br + Cl (hydrogen chloride) | chlorination of the aromatic ring | -1.148 | -1.133 |
| NCc1c[nH]cc1Br + Cl (hydrogen chloride) = NCc1c[nH]cc1Cl + Br (hydrogen bromide) | exchange of bromine for chlorine | 0.072 | 0.069 |